Bond strengths, computed (isolated molecules, 298.15 K, ±2 kJ/mol)

**C#CCOC(=O)NCF**

| bond | radicals formed | bond dissociation enthalpy (kJ/mol) |
| --- | --- | --- |
| C-C | [C]#C + [CH2]OC(=O)NCF | 507 |
| C-O | C#C[CH2] + [O]C(=O)NCF | 317 |
| C-O | C#CC[O] + O=[C]NCF | 421 |
| C-N | C#CCO[C]=O + [NH]CF | 426 |
| C-N | C#CCOC([NH])=O + [CH2]F | 428 |
| C-F | C#CCOC(=O)N[CH2] + fluorine atom, [F] | 462 |
| C-H | [C]#CCOC(=O)NCF + hydrogen atom, [H] | 559 |
| C-H | C#C[CH]OC(=O)NCF + hydrogen atom, [H] | 366 |
| N-H | C#CCOC(=O)[N]CF + hydrogen atom, [H] | 464 |
| C-H | C#CCOC(=O)N[CH]F + hydrogen atom, [H] | 418 |

**C#CCOC(=O)NCO**

| bond | radicals formed | bond dissociation enthalpy (kJ/mol) |
| --- | --- | --- |
| C-C | [C]#C + [CH2]OC(=O)NCO | 507 |
| C-O | C#C[CH2] + [O]C(=O)NCO | 317 |
| C-O | C#CC[O] + O=[C]NCO | 421 |
| C-N | C#CCO[C]=O + [NH]CO | 433 |
| C-N | C#CCOC([NH])=O + [CH2]O | 414 |
| C-O | C#CCOC(=O)N[CH2] + hydroxyl radical, [OH] | 391 |
| C-H | [C]#CCOC(=O)NCO + hydrogen atom, [H] | 559 |
| C-H | C#C[CH]OC(=O)NCO + hydrogen atom, [H] | 365 |
| N-H | C#CCOC(=O)[N]CO + hydrogen atom, [H] | 459 |
| C-H | C#CCOC(=O)N[CH]O + hydrogen atom, [H] | 396 |
| O-H | C#CCOC(=O)NC[O] + hydrogen atom, [H] | 450 |

**C#CCOC(=O)NCS**

| bond | radicals formed | bond dissociation enthalpy (kJ/mol) |
| --- | --- | --- |
| C-C | [C]#C + [CH2]OC(=O)NCS | 506 |
| C-O | C#C[CH2] + [O]C(=O)NCS | 317 |
| C-O | C#CC[O] + O=[C]NCS | 420 |
| C-N | C#CCO[C]=O + [NH]CS | 427 |
| C-N | C#CCOC([NH])=O + [CH2]S | 381 |
| C-S | C#CCOC(=O)N[CH2] + sulfanyl radical, [SH] | 290 |
| C-H | [C]#CCOC(=O)NCS + hydrogen atom, [H] | 559 |
| C-H | C#C[CH]OC(=O)NCS + hydrogen atom, [H] | 365 |
| N-H | C#CCOC(=O)[N]CS + hydrogen atom, [H] | 454 |
| C-H | C#CCOC(=O)N[CH]S + hydrogen atom, [H] | 387 |
| S-H | C#CCOC(=O)NC[S] + hydrogen atom, [H] | 370 |

**C=CCNC(=O)OC**

| bond | radicals formed | bond dissociation enthalpy (kJ/mol) |
| --- | --- | --- |
| C-C | vinyl radical, [CH]=C + [CH2]NC(=O)OC | 393 |
| C-N | allyl radical, [CH2]C=C + COC([NH])=O | 339 |
| C-N | C=CC[NH] + CO[C]=O | 426 |
| C-O | C=CCN[C]=O + methoxy radical, C[O] | 416 |
| C-O | C=CCNC([O])=O + methyl radical, [CH3] | 366 |
| C-H | [CH]=CCNC(=O)OC + hydrogen atom, [H] | 465 |
| C-H | C=[C]CNC(=O)OC + hydrogen atom, [H] | 456 |
| C-H | C=C[CH]NC(=O)OC + hydrogen atom, [H] | 331 |
| N-H | C=CC[N]C(=O)OC + hydrogen atom, [H] | 453 |
| C-H | [CH2]OC(=O)NCC=C + hydrogen atom, [H] | 414 |

**C=CCNC(=O)OCO**

| bond | radicals formed | bond dissociation enthalpy (kJ/mol) |
| --- | --- | --- |
| C-C | vinyl radical, [CH]=C + [CH2]NC(=O)OCO | 395 |
| C-N | allyl radical, [CH2]C=C + [NH]C(=O)OCO | 346 |
| C-N | C=CC[NH] + O=[C]OCO | 435 |
| C-O | C=CCN[C]=O + [O]CO | 416 |
| C-O | C=CCNC([O])=O + [CH2]O | 394 |
| C-O | [CH2]OC(=O)NCC=C + hydroxyl radical, [OH] | 425 |
| C-H | [CH]=CCNC(=O)OCO + hydrogen atom, [H] | 469 |
| C-H | C=[C]CNC(=O)OCO + hydrogen atom, [H] | 457 |
| C-H | C=C[CH]NC(=O)OCO + hydrogen atom, [H] | 334 |
| N-H | C=CC[N]C(=O)OCO + hydrogen atom, [H] | 459 |
| C-H | C=CCNC(=O)O[CH]O + hydrogen atom, [H] | 410 |
| O-H | C=CCNC(=O)OC[O] + hydrogen atom, [H] | 450 |

**C=CCOC(=O)NCF**

| bond | radicals formed | bond dissociation enthalpy (kJ/mol) |
| --- | --- | --- |
| C-C | vinyl radical, [CH]=C + [CH2]OC(=O)NCF | 418 |
| C-O | allyl radical, [CH2]C=C + [O]C(=O)NCF | 315 |
| C-O | C=CC[O] + O=[C]NCF | 423 |
| C-N | C=CCO[C]=O + [NH]CF | 425 |
| C-N | C=CCOC([NH])=O + [CH2]F | 428 |
| C-F | [CH2]NC(=O)OCC=C + fluorine atom, [F] | 463 |
| C-H | [CH]=CCOC(=O)NCF + hydrogen atom, [H] | 468 |
| C-H | C=[C]COC(=O)NCF + hydrogen atom, [H] | 461 |
| C-H | C=C[CH]OC(=O)NCF + hydrogen atom, [H] | 349 |
| N-H | C=CCOC(=O)[N]CF + hydrogen atom, [H] | 464 |
| C-H | C=CCOC(=O)N[CH]F + hydrogen atom, [H] | 418 |